**Enthalpies of isomers (computed, isolated molecules, 298.15 K)**

C7H12F2O2 (±0.2 kcal/mol):

{"isomer": "O[C@H](CC(F)F)[C@H](O)C1CC1", "delta_h_relative_to_the_lowest_isomer_listed_kcal_per_mol": 0.0}
{"isomer": "O[C@@H](C1CC1)[C@H](O)CC(F)F", "delta_h_relative_to_the_lowest_isomer_listed_kcal_per_mol": 0.1}

C8H8 (±0.18 kcal/mol):

{"isomer": "C#C/C=C(\\C)C#CC", "delta_h_relative_to_the_lowest_isomer_listed_kcal_per_mol": 0.0}
{"isomer": "C#C/C=C(/C)C#CC", "delta_h_relative_to_the_lowest_isomer_listed_kcal_per_mol": 0.5}

C15H22ClFN3OP (±0.3 kcal/mol):

{"isomer": "CC(=O)Nc1nc2c(cc1[P@](CF)C[C@@H](C)CCl)CCNC2", "delta_h_relative_to_the_lowest_isomer_listed_kcal_per_mol": 0.0}
{"isomer": "CC(=O)Nc1nc2c(cc1[P@](CF)C[C@H](C)CCl)CCNC2", "delta_h_relative_to_the_lowest_isomer_listed_kcal_per_mol": 1.1}

C5H5F3O2S (±0.5 kcal/mol):

{"isomer": "O=C1O[C@H](S)C[C@H]1C(F)(F)F", "delta_h_relative_to_the_lowest_isomer_listed_kcal_per_mol": 0.0}
{"isomer": "O=C(S)CCC(=O)C(F)(F)F", "delta_h_relative_to_the_lowest_isomer_listed_kcal_per_mol": 9.8}
{"isomer": "CSC(=O)CC(=O)C(F)(F)F", "delta_h_relative_to_the_lowest_isomer_listed_kcal_per_mol": 13.7}

C11H21BN4O6 (±0.3 kcal/mol):

{"isomer": "CO[C@H]1[C@H]2[C@@H](C)[C@H]([N+](=O)[O-])CN[C@H]2N(C(C)=O)CN1B(O)O", "delta_h_relative_to_the_lowest_isomer_listed_kcal_per_mol": 0.0}
{"isomer": "CO[C@H]1[C@H]2[C@H](C)[C@@H]([N+](=O)[O-])CN[C@H]2N(C(C)=O)CN1B(O)O", "delta_h_relative_to_the_lowest_isomer_listed_kcal_per_mol": 1.4}
{"isomer": "CO[C@H]1[C@H]2[C@H](C)[C@H]([N+](=O)[O-])CN[C@H]2N(C(C)=O)CN1B(O)O", "delta_h_relative_to_the_lowest_isomer_listed_kcal_per_mol": 2.7}
{"isomer": "CO[C@H]1[C@H]2[C@H](C)[C@H]([N+](=O)[O-])CN[C@@H]2N(C(C)=O)CN1B(O)O", "delta_h_relative_to_the_lowest_isomer_listed_kcal_per_mol": 3.6}

C10H12O2S (±0.6 kcal/mol):

{"isomer": "Cc1ccc(CSCC(=O)O)cc1", "delta_h_relative_to_the_lowest_isomer_listed_kcal_per_mol": 0.0}
{"isomer": "CC/C(O)=C/C(=O)Cc1cccs1", "delta_h_relative_to_the_lowest_isomer_listed_kcal_per_mol": 18.6}
{"isomer": "COc1cccc(C(=O)CSC)c1", "delta_h_relative_to_the_lowest_isomer_listed_kcal_per_mol": 27.1}

C8H16FNO (±0.2 kcal/mol):

{"isomer": "OCC[C@H]1CC[C@@H](F)CCN1", "delta_h_relative_to_the_lowest_isomer_listed_kcal_per_mol": 0.0}
{"isomer": "OCC[C@H]1CC[C@H](F)CCN1", "delta_h_relative_to_the_lowest_isomer_listed_kcal_per_mol": 0.2}

C15H25NO3S (±0.3 kcal/mol):

{"isomer": "COC(=O)[C@H]1C[C@@]23SCC[C@H]2CCCNC[C@H]3O[C@H]1C", "delta_h_relative_to_the_lowest_isomer_listed_kcal_per_mol": 0.0}
{"isomer": "COC(=O)[C@H]1C[C@]23SCC[C@@H]2CCCNC[C@H]3O[C@H]1C", "delta_h_relative_to_the_lowest_isomer_listed_kcal_per_mol": 2.8}
{"isomer": "COC(=O)[C@H]1C[C@]23SCC[C@@H]2CCCNC[C@@H]3O[C@H]1C", "delta_h_relative_to_the_lowest_isomer_listed_kcal_per_mol": 3.3}
{"isomer": "COC(=O)[C@H]1C[C@]23SCC[C@H]2CCCNC[C@H]3O[C@@H]1C", "delta_h_relative_to_the_lowest_isomer_listed_kcal_per_mol": 4.5}